**Acidities (computed, gas phase, 298.15 K, ±0.5 kcal/mol)**

CC(=O)Nc1cccc(OCN)c1

ion formed: atom, deprotonation enthalpy (kcal/mol)
CC(=O)[N-]c1cccc(OCN)c1: N, 345.7
[CH2-]C(=O)Nc1cccc(OCN)c1: C, 363.9

Sc1cccnc1-c1ccc(Cl)cc1

[S-]c1cccnc1-c1ccc(Cl)cc1: S, 329.0

N#CC(C=O)C=CC1CC1

N#C[C-](C=O)C=CC1CC1: C, 323.3

NCc1cc(O)ccn1

NCc1cc([O-])ccn1: O, 336.9
[NH-]Cc1cc(O)ccn1: N, 387.5